Conformers (calculated, gas phase, atoms numbered as in the SMILES, hydrogens last, from a machine-learned potential, ±0.4 kJ/mol):

C=C[C@H](S/C=C/C(N)=O)c1ccc(Cl)cc1:

conformer: shape | energy above the lowest (kJ/mol)
1: C1-C2-C3-S4 -113°; C2-C3-S4-C5 60°; C3-S4-C5-C6 172°; C5-C6-C7-N8 -179°; C6-C7-N8-H23 11° | 0.00
2: C1-C2-C3-S4 -111°; C2-C3-S4-C5 -175°; C3-S4-C5-C6 -173°; C5-C6-C7-N8 179°; C6-C7-N8-H23 3° | 3.29
3: C1-C2-C3-S4 -111°; C2-C3-S4-C5 -177°; C3-S4-C5-C6 179°; C5-C6-C7-N8 179°; C6-C7-N8-H23 177° | 3.33
4: C1-C2-C3-S4 1°; C2-C3-S4-C5 -71°; C3-S4-C5-C6 176°; C5-C6-C7-N8 -179°; C6-C7-N8-H23 12° | 3.63
5: C1-C2-C3-S4 -1°; C2-C3-S4-C5 -71°; C3-S4-C5-C6 -172°; C5-C6-C7-N8 -178°; C6-C7-N8-H23 172° | 3.80

C=C[C@H](S/C=C\C(N)=O)c1ccc(Cl)cc1:

1: C1-C2-C3-S4 -115°; C2-C3-S4-C5 62°; C3-S4-C5-C6 161°; C5-C6-C7-N8 -15°; C6-C7-N8-H23 -172° | 0.00
2: C1-C2-C3-S4 -111°; C2-C3-S4-C5 -176°; C3-S4-C5-C6 -163°; C5-C6-C7-N8 16°; C6-C7-N8-H23 173° | 2.51
3: C1-C2-C3-S4 0°; C2-C3-S4-C5 -73°; C3-S4-C5-C6 -169°; C5-C6-C7-N8 19°; C6-C7-N8-H23 172° | 5.37